Calculated conformers (isolated molecules, atoms numbered as in the SMILES, hydrogens last, ±0.4 kJ/mol):

CO[C@@H]1N[C@@H](COC2(Cl)CCCC2)Cc2conc21:

{"conformer": "1", "shape": "C1-O2-C3-N4 -166°; N4-C5-C6-O7 -61°; C5-C6-O7-C8 -176°; C6-O7-C8-Cl9 70°", "relative_energy_kj_per_mol": 0.00}
{"conformer": "2", "shape": "C1-O2-C3-N4 -166°; N4-C5-C6-O7 -55°; C5-C6-O7-C8 -95°; C6-O7-C8-Cl9 -66°", "relative_energy_kj_per_mol": 2.28}
{"conformer": "3", "shape": "C1-O2-C3-N4 -166°; N4-C5-C6-O7 -176°; C5-C6-O7-C8 -164°; C6-O7-C8-Cl9 71°", "relative_energy_kj_per_mol": 4.57}
{"conformer": "4", "shape": "C1-O2-C3-N4 -167°; N4-C5-C6-O7 62°; C5-C6-O7-C8 -160°; C6-O7-C8-Cl9 69°", "relative_energy_kj_per_mol": 8.15}

O/N=C/[C@@H]1CCCCC[C@@H]2CCC[C@H](Cl)CC[C@H]21:

{"conformer": "1", "shape": "H19-O1-N2-C3 179°; N2-C3-C4-C5 -117°", "relative_energy_kj_per_mol": 0.00}
{"conformer": "2", "shape": "H19-O1-N2-C3 -179°; N2-C3-C4-C5 112°", "relative_energy_kj_per_mol": 0.39}
{"conformer": "3", "shape": "H19-O1-N2-C3 179°; N2-C3-C4-C5 -110°", "relative_energy_kj_per_mol": 7.10}
{"conformer": "4", "shape": "H19-O1-N2-C3 180°; N2-C3-C4-C5 -113°", "relative_energy_kj_per_mol": 11.16}

O/N=C\[C@@H]1CCCCC[C@@H]2CCC[C@@H](Cl)CC[C@@H]21:

{"conformer": "1", "shape": "H19-O1-N2-C3 177°; N2-C3-C4-C5 -126°", "relative_energy_kj_per_mol": 0.00}
{"conformer": "2", "shape": "H19-O1-N2-C3 -179°; N2-C3-C4-C5 -71°", "relative_energy_kj_per_mol": 3.46}
{"conformer": "3", "shape": "H19-O1-N2-C3 178°; N2-C3-C4-C5 -152°", "relative_energy_kj_per_mol": 5.30}
{"conformer": "4", "shape": "H19-O1-N2-C3 -179°; N2-C3-C4-C5 -74°", "relative_energy_kj_per_mol": 6.08}